## Conformers of O[C@H]([C@H]1CC[C@H]2CCCC[C@H]2C1)[C@@H]1CCCN1 (computed, gas phase, atoms numbered as in the SMILES, hydrogens last, ±0.4 kJ/mol)

conformer	shape	energy above the lowest (kJ/mol)
1	H18-O1-C2-C3 174°; O1-C2-C3-C4 -60°; O1-C2-C13-C14 52°	0.00
2	H18-O1-C2-C3 170°; O1-C2-C3-C4 60°; O1-C2-C13-C14 68°; hydrogen bond O1-H···N17 2.12 Å	0.31
3	H18-O1-C2-C3 171°; O1-C2-C3-C4 -45°; O1-C2-C13-C14 61°; hydrogen bond O1-H···N17 2.20 Å	8.56
4	H18-O1-C2-C3 -176°; O1-C2-C3-C4 -53°; O1-C2-C13-C14 -56°	10.58